Electron affinities of radicals (calculated, isolated molecules, 298.15 K, ±0.5 kcal/mol):

radical	anion	electron affinity (kcal/mol)
CN(C)C1CC([NH])CCC1=O	CN(C)C1CC([NH-])CCC1=O	30.6
CN(C)[C]1CC(N)CCC1=O	CN(C)[C-]1CC(N)CCC1=O	31.0
CN(C)C1CC(N)C[CH]C1=O	CN(C)C1CC(N)C[CH-]C1=O	42.5
CC(=O)C=CC(O)C[NH]	CC(=O)C=CC(O)C[NH-]	43.3
CS(=O)(=O)[C]1CCCC([N+](=O)[O-])C1	CS(=O)(=O)[C-]1CCCC([N+](=O)[O-])C1	53.9
[CH2]C(=O)c1ncon1	[CH2-]C(=O)c1ncon1	53.9
[CH2]S(=O)(=O)C1CCCC([N+](=O)[O-])C1	[CH2-]S(=O)(=O)C1CCCC([N+](=O)[O-])C1	59.4
[CH2]C(=O)C=CC(O)CN	[CH2-]C(=O)C=CC(O)CN	60.0
CC(=O)C=CC([O])CN	CC(=O)C=CC([O-])CN	62.3